## Reaction enthalpies from bond strengths (computed, gas phase, 298.15 K, bond dissociation enthalpies in kcal/mol, machine-learned potential, ±0.6 kcal/mol)

CC(C)(C)CC(=O)C(O)C1CO1 + OO (hydrogen peroxide) -> CC(C)(C)CC(=O)O + OC(O)C1CO1
Broken: C-C in CC(C)(C)CC(=O)C(O)C1CO1 77.1, O-O in OO (hydrogen peroxide) 50.1
Formed: C-O in CC(C)(C)CC(=O)O 108.5, C-O in OC(O)C1CO1 96.5
ΔH = 127.2 - 205.0 = -77.8 kcal/mol